**Reaction thermochemistry (computed, isolated molecules, 298.15 K, ±0.7 kcal/mol)**

reaction: ΔH (kcal/mol); ΔG (kcal/mol); log10 K
CC(=O)Nc1nc(C=O)co1 + CN → CN=Cc1coc(NC(C)=O)n1 + O: -4.9; -3.5; 2.5
CC(=O)Nc1nc(C=O)co1 + ClCl → O=Cc1coc(NC(=O)CCl)n1 + Cl: -22.7; -21.8; 15.9
ClCC#CCBr + C → CC#CCBr + CCl: -0.7; -2.3; 1.7
ClCC#CCBr + Cl → ClCC#CCCl + Br: 2.8; 3.2; -2.3
CC(=O)CC(=O)N=CC(N)=O + [H][H] → CC(=O)CC(=O)NCC(N)=O: -38.0; -28.2; 20.7
CC(=O)CC(=O)N=CC(N)=O + O → CC(=O)CC(=O)N=CC(=O)O + N: 4.7; 5.1; -3.8
c1cc(C2CC2)ccn1 + O[N+](=O)[O-] → O=[N+]([O-])c1cnccc1C1CC1 + O: -25.5; -24.2; 17.7
c1cc(C2CC2)ccn1 + ClCl → Clc1cnccc1C1CC1 + Cl: -28.0; -27.5; 20.2
O=CC1CCCCCS1 + NO → ON=CC1CCCCCS1 + O: -11.8; -10.4; 7.6
O=CC1CCCCCS1 + OO → O=C(O)C1CCCCCS1 + O: -86.5; -84.9; 62.3
CSCNc1cccc(C(F)(F)F)c1 + C → CSCNc1cccc(C)c1 + FC(F)F: 5.5; 3.1; -2.3
CSCNc1cccc(C(F)(F)F)c1 + O[N+](=O)[O-] → CSCNc1cc(C(F)(F)F)ccc1[N+](=O)[O-] + O: -31.4; -29.4; 21.5